# Calculated isomers (isolated molecules, 298.15 K)

## C13H16ClNO (±0.03 eV)

{"isomer": "NC(=O)[C@@H]1CC[C@@H](c2ccc(Cl)cc2)CC1", "enthalpy_above_the_lowest_of_these_ev": 0.000}
{"isomer": "CC(=O)[C@H]1[C@H](Cc2ccccc2)CN[C@@H]1Cl", "enthalpy_above_the_lowest_of_these_ev": 0.851}
{"isomer": "C=CCC/N=C(\\Cc1ccc(Cl)cc1)OC", "enthalpy_above_the_lowest_of_these_ev": 2.163}

## C13H21N3O3S (±0.013 eV)

{"isomer": "CS(=O)(=O)[C@H]1C[C@H](C=O)N[C@@H]2[C@H]1CCCCN[C@H]2C#N", "enthalpy_above_the_lowest_of_these_ev": 0.000}
{"isomer": "CS(=O)(=O)[C@H]1C[C@H](C=O)N[C@H]2[C@@H]1CCCCN[C@H]2C#N", "enthalpy_above_the_lowest_of_these_ev": 0.021}
{"isomer": "CS(=O)(=O)[C@H]1C[C@H](C=O)N[C@H]2[C@H]1CCCCN[C@H]2C#N", "enthalpy_above_the_lowest_of_these_ev": 0.170}
{"isomer": "CS(=O)(=O)[C@H]1C[C@H](C=O)N[C@H]2[C@H]1CCCCN[C@@H]2C#N", "enthalpy_above_the_lowest_of_these_ev": 0.178}